Reaction enthalpies from bond strengths, calculated (gas phase, 298.15 K, bond dissociation enthalpies in kcal/mol, ±0.5 kcal/mol)

CNC(=O)c1ccccc1 + O (water) → CNO + O=Cc1ccccc1 (benzaldehyde); broken N-C in CNC(=O)c1ccccc1 95.9, O-H in O (water) 118.6; formed N-O in CNO 63.0, C-H in O=Cc1ccccc1 (benzaldehyde) 90.9; ΔH 214.5 - 153.9 = 60.6 kcal/mol